# Calculated geometry and vibrations (gas phase, Å, at the energy minimum)

## [SiH3][C@@H]1C=CC2=CC=C[C@H]21, C8H10Si

19
[SiH3][C@@H]1C=CC2=CC=C[C@H]21 C8H10Si
Si -0.65 2.26 -1.30
C -0.19 1.06 0.07
C 1.23 1.23 0.60
C 1.82 0.04 0.86
C 0.88 -1.02 0.53
C 0.49 -2.22 1.00
C -0.87 -2.47 0.52
C -1.32 -1.41 -0.20
C -0.19 -0.43 -0.34
H 0.29 2.08 -2.42
H -0.57 3.65 -0.82
H -2.02 1.99 -1.77
H -0.88 1.21 0.91
H 1.69 2.19 0.77
H 2.80 -0.09 1.30
H 1.03 -2.87 1.68
H -1.43 -3.37 0.72
H -2.27 -1.34 -0.71
H 0.16 -0.49 -1.38

Harmonic vibrations (cm^-1): 89, 124, 136, 210, 256, 389, 443, 501, 556, 631, 648, 674, 706, 732, 750, 841, 847, 869, 900, 944, 945, 946, 961, 962, 985, 1000, 1008, 1078, 1114, 1131, 1165, 1178, 1194, 1242, 1284, 1319, 1361, 1383, 1550, 1578, 1647, 2244, 2248, 2248, 2970, 3022, 3187, 3203, 3219, 3224, 3229
Zero-point energy: 93.0 kcal/mol
Entropy at 298.15 K (vibrations below 60 cm^-1 counted as 60): 377.0 J/(mol K)
Rotational constants (GHz): 2.718, 1.101, 0.818

## C[C@@H]1CC[C@@H](/C=N/O)C1, C7H13NO

22
C[C@@H]1CC[C@@H](/C=N/O)C1 C7H13NO
C -0.10 0.75 -2.80
C 0.42 0.44 -1.41
C 0.82 -1.02 -1.19
C 0.89 -1.13 0.33
C -0.38 -0.38 0.80
C -0.24 0.19 2.17
N -1.03 -0.18 3.09
O -0.72 0.48 4.30
C -0.61 0.71 -0.29
H -0.97 0.14 -3.02
H -0.39 1.80 -2.89
H 0.66 0.54 -3.56
H 1.31 1.06 -1.21
H 0.04 -1.68 -1.58
H 1.76 -1.28 -1.68
H 0.92 -2.15 0.71
H 1.78 -0.61 0.70
H -1.22 -1.07 0.81
H 0.54 0.93 2.37
H -1.37 0.11 4.90
H -1.62 0.63 -0.68
H -0.50 1.72 0.12

Harmonic vibrations (cm^-1): 19, 71, 168, 192, 242, 257, 290, 351, 388, 420, 448, 500, 560, 654, 816, 851, 895, 921, 930, 951, 964, 986, 999, 1039, 1080, 1111, 1130, 1176, 1219, 1230, 1262, 1280, 1294, 1310, 1324, 1327, 1354, 1362, 1392, 1416, 1448, 1493, 1496, 1503, 1506, 1511, 1704, 3014, 3025, 3028, 3033, 3046, 3072, 3092, 3095, 3097, 3103, 3108, 3109, 3848
Zero-point energy: 122.2 kcal/mol
Entropy at 298.15 K (vibrations below 60 cm^-1 counted as 60): 398.8 J/(mol K)
Rotational constants (GHz): 4.466, 0.729, 0.663

## C[C@@H]1CC[C@H](/C=N/O)C1, C7H13NO

22
C[C@@H]1CC[C@H](/C=N/O)C1 C7H13NO
C -1.87 0.77 -2.08
C -0.63 0.80 -1.20
C 0.51 -0.10 -1.69
C 1.35 -0.43 -0.44
C 0.57 0.13 0.76
C 0.65 -0.73 1.97
N 1.10 -0.27 3.06
O 1.09 -1.26 4.06
C -0.86 0.30 0.23
H -1.65 1.12 -3.08
H -2.25 -0.25 -2.16
H -2.66 1.40 -1.67
H -0.26 1.83 -1.13
H 0.08 -1.01 -2.11
H 1.09 0.37 -2.48
H 1.48 -1.51 -0.34
H 2.35 0.00 -0.49
H 0.96 1.12 1.03
H 0.32 -1.77 1.91
H 1.44 -0.80 4.82
H -1.46 0.97 0.84
H -1.36 -0.67 0.19

Harmonic vibrations (cm^-1): 35, 71, 110, 187, 237, 248, 288, 358, 390, 416, 448, 490, 562, 674, 783, 860, 887, 930, 931, 945, 961, 988, 1012, 1038, 1073, 1121, 1141, 1188, 1211, 1238, 1266, 1276, 1286, 1305, 1309, 1339, 1356, 1361, 1395, 1416, 1449, 1491, 1494, 1503, 1507, 1518, 1704, 3008, 3020, 3028, 3040, 3056, 3068, 3092, 3097, 3099, 3102, 3108, 3114, 3848
Zero-point energy: 122.2 kcal/mol
Entropy at 298.15 K (vibrations below 60 cm^-1 counted as 60): 402.9 J/(mol K)
Rotational constants (GHz): 4.427, 0.726, 0.660

## C[C@@H]1CC[C@H](/C=N\O)C1, C7H13NO

22
C[C@@H]1CC[C@H](/C=N\O)C1 C7H13NO
C -0.07 -2.37 -1.53
C 0.28 -1.34 -0.47
C -0.61 -1.41 0.78
C -0.66 0.03 1.35
C 0.21 0.88 0.40
C -0.29 2.28 0.28
N 0.34 3.38 0.46
O 1.68 3.16 0.82
C 0.15 0.11 -0.92
H -1.10 -2.22 -1.87
H 0.01 -3.38 -1.14
H 0.59 -2.29 -2.40
H 1.32 -1.50 -0.16
H -0.25 -2.13 1.50
H -1.62 -1.73 0.49
H -1.68 0.40 1.36
H -0.29 0.09 2.38
H 1.24 0.90 0.75
H -1.33 2.43 -0.00
H 2.00 4.05 0.93
H -0.83 0.25 -1.39
H 0.91 0.42 -1.63

Harmonic vibrations (cm^-1): 3, 37, 107, 190, 227, 247, 309, 386, 410, 423, 504, 580, 588, 718, 782, 855, 886, 899, 921, 929, 942, 980, 1012, 1034, 1071, 1109, 1140, 1185, 1212, 1235, 1269, 1285, 1296, 1307, 1336, 1346, 1351, 1358, 1393, 1411, 1417, 1492, 1493, 1503, 1507, 1518, 1714, 3008, 3022, 3028, 3040, 3054, 3089, 3094, 3103, 3104, 3109, 3118, 3149, 3849
Zero-point energy: 122.5 kcal/mol
Entropy at 298.15 K (vibrations below 60 cm^-1 counted as 60): 401.3 J/(mol K)
Rotational constants (GHz): 3.736, 0.827, 0.762